# Calculated isomers of C9H19NO (gas phase, 298.15 K, ±2 kJ/mol)

isomer                     relative enthalpy (kJ/mol)
CN(/C=C/C(C)(C)C)CCO       165.1
CCO[C@@H]1CCCC[C@H]1NC     116.7
C[C@@H](CCC(N)=O)C(C)(C)C  0.0
CC(C)(C)CC(C)(C)C(N)=O     0.0